Calculated electron affinities of radicals (isolated molecules, 298.15 K, from a machine-learned potential, ±0.5 kcal/mol):

radical: anion; electron affinity (kcal/mol)
[O]C(=CCCO)CS: [O-]C(=CCCO)CS; 57.0
OCCC=C(O)C[S]: OCCC=C(O)C[S-]; 64.2